## Tautomers (calculated, isolated molecules, 298.15 K, from a machine-learned potential, ±1.5 kJ/mol)

tautomer A	tautomer B	ΔH (A to B) (kJ/mol)	ΔG (A to B) (kJ/mol)	B at equilibrium (%)
CC=C1NC=C(O)N1	CCc1nc(O)c[nH]1	-133	-130	>99
CC=C1N=C(O)CN1	CCc1nc(O)c[nH]1	-61	-61	>99
CCC1=NCC(=O)N1	CCc1nc(O)c[nH]1	30	30	<1
CCC1=NC(=O)CN1	CCc1nc(O)c[nH]1	6	7	6
COc1cnc[nH]1	COc1c[nH]cn1	-11	-12	>99
COc1ncc(C)[nH]1	COc1nc(C)c[nH]1	-3	-3	75
COC1=NCC(=O)N1	COc1nc(O)c[nH]1	48	47	<1
COc1ncc(O)[nH]1	COc1nc(O)c[nH]1	-20	-19	>99
COC1=NCC(O)=N1	COc1nc(O)c[nH]1	0	-2	72
COC1=NC(=O)CN1	COc1nc(O)c[nH]1	36	35	<1
COC1=NCC(=S)N1	COc1nc(S)c[nH]1	9	6	8
COC1=NCC(S)=N1	COc1nc(S)c[nH]1	-22	-25	>99
COc1ncc(S)[nH]1	COc1nc(S)c[nH]1	2	1	36
COC1=NC(=S)CN1	COc1nc(S)c[nH]1	-9	-11	99